# Calculated reaction energies (isolated molecules, 298.15 K, machine-learned potential, ±0.03 eV)

reaction	type	ΔH (eV)
[SiH3]C1CCCC1 + ClCl -> [SiH3]C1CCCC1Cl + Cl	chlorination of a saturated carbon	-1.388
[SiH3]C1CCCC1 + ClCl -> [SiH3]C1(Cl)CCCC1 + Cl	chlorination of a saturated carbon	-1.389
c1cc(C2CCCC2)ccn1 + ClCl -> ClC1CCC(c2ccncc2)C1 + Cl	chlorination of a saturated carbon	-1.393
c1cc(C2CCCC2)ccn1 + O[N+](=O)[O-] -> O=[N+]([O-])c1cnccc1C1CCCC1 + O	nitration of the aromatic ring with nitric acid	-1.146
c1cc(C2CCCC2)ccn1 + O[N+](=O)[O-] -> O=[N+]([O-])c1cc(C2CCCC2)ccn1 + O	nitration of the aromatic ring with nitric acid	-1.281
c1cc(C2CCCC2)ccn1 + ClCl -> Clc1cnccc1C1CCCC1 + Cl	chlorination of the aromatic ring	-1.255